Computed bond dissociation enthalpies (isolated molecules, 298.15 K, machine-learned potential, ±0.5 kcal/mol)

O=C(CO)C(O)CO

bond: radicals formed | bond dissociation enthalpy (kcal/mol)
- O-H: [O]CC(=O)C(O)CO + [H] (hydrogen atom) | 109.5
- O-H: [O]C(CO)C(=O)CO + [H] (hydrogen atom) | 109.0
- O-H: [O]CC(O)C(=O)CO + [H] (hydrogen atom) | 108.1
- C-O: [CH2]C(O)C(=O)CO + [OH] (hydroxyl radical) | 96.8
- C-H: O=C(CO)C(O)[CH]O + [H] (hydrogen atom) | 95.7
- C-O: O=C([CH]CO)CO + [OH] (hydroxyl radical) | 90.8
- C-O: [CH2]C(=O)C(O)CO + [OH] (hydroxyl radical) | 89.0
- C-C: O=[C]C(O)CO + [CH2]O | 84.8
- C-C: O=[C]CO + O[CH]CO | 83.3
- C-H: O=C(CO)[C](O)CO + [H] (hydrogen atom) | 82.3
- C-H: O=C([CH]O)C(O)CO + [H] (hydrogen atom) | 81.0
- C-C: O=C([CH]O)CO + [CH2]O | 70.9

C=CC(C=O)C(C)=O

- C-H: [CH]=CC(C=O)C(C)=O + [H] (hydrogen atom) | 110.8
- C-H: C=[C]C(C=O)C(C)=O + [H] (hydrogen atom) | 108.1
- C-H: [CH2]C(=O)C(C=C)C=O + [H] (hydrogen atom) | 96.4
- C-H: C=CC([C]=O)C(C)=O + [H] (hydrogen atom) | 89.4
- C-C: [CH]=C (vinyl radical) + CC(=O)[CH]C=O | 88.5
- C-C: C=CC([C]=O)C=O + [CH3] (methyl radical) | 85.5
- C-H: C=C[C](C=O)C(C)=O + [H] (hydrogen atom) | 78.3
- C-C: C=C[CH]C(C)=O + [CH]=O (formyl radical) | 61.3
- C-C: C=C[CH]C=O + C[C]=O (acetyl radical) | 60.7

N#CCN=CCCN

- C-C: [C]#N + [CH2]N=CCCN | 106.3
- N-H: N#CCN=CCC[NH] + [H] (hydrogen atom) | 100.8
- C-H: N#CCN=[C]CCN + [H] (hydrogen atom) | 97.8
- C-C: [CH]=NCC#N + [CH2]CN | 93.7
- C-H: N#CCN=CC[CH]N + [H] (hydrogen atom) | 92.4
- C-H: N#CCN=C[CH]CN + [H] (hydrogen atom) | 89.6
- C-N: [CH2]CC=NCC#N + [NH2] (amino radical) | 87.6
- C-H: N#C[CH]N=CCCN + [H] (hydrogen atom) | 84.2
- C-C: [CH2]C=NCC#N + [CH2]N | 73.3
- C-N: [CH2]C#N + [N]=CCCN | 65.6